Enthalpies of isomers (computed, isolated molecules, 298.15 K)

C8H16N6 (±0.6 kcal/mol)

isomer                                  ΔH relative to the lowest isomer listed (kcal/mol)
CNC1(N[C@@H](NN)c2cnc[nH]2)CC1          28.4
C[C@@H](c1cnn[nH]1)[C@H]1CN[C@H](N)NC1  0.0

C12H15NO3 (±0.3 kcal/mol)

isomer                               ΔH relative to the lowest isomer listed (kcal/mol)
C[C@@H](Cc1ccncc1)OC(=O)C[C@@H]1CO1  0.0
C[C@@H](Cc1ccncc1)OC(=O)C[C@H]1CO1   0.6

C14H21F4N3O (±0.3 kcal/mol)

isomer                                                   ΔH relative to the lowest isomer listed (kcal/mol)
CC(C)(C)n1cnc(C[C@@H](OC(F)(F)F)[C@H]2CC[C@H](F)C2)n1    0.7
CC(C)(C)n1cnc(C[C@@H](OC(F)(F)F)[C@@H]2CC[C@H](F)C2)n1   1.3
CC(C)(C)n1cnc(C[C@@H](OC(F)(F)F)[C@H]2CC[C@@H](F)C2)n1   1.3
CC(C)(C)n1cnc(C[C@@H](OC(F)(F)F)[C@@H]2CC[C@@H](F)C2)n1  0.0

C7H17OPSi (±0.2 kcal/mol)

isomer                           ΔH relative to the lowest isomer listed (kcal/mol)
CP(C)[C@@H]1O[C@@H]1[Si](C)(C)C  1.5
CP(C)[C@@H]1O[C@H]1[Si](C)(C)C   0.0

C6H9ClS (±0.18 kcal/mol)

isomer          ΔH relative to the lowest isomer listed (kcal/mol)
CS/C=C/C=C\CCl  1.5
CS/C=C\C=C/CCl  1.4
CS/C=C/C=C/CCl  0.2
CS/C=C\C=C\CCl  0.0

C14H27BrN2 (±0.3 kcal/mol)

isomer                                                 ΔH relative to the lowest isomer listed (kcal/mol)
CC(C)[C@@H]1CC[C@@H](C)[C@]2(Br)CCC[C@@H](N)[C@@H]2N1  3.9
CC(C)[C@@H]1CC[C@@H](C)[C@]2(Br)CCC[C@H](N)[C@H]2N1    0.0
CC(C)[C@@H]1CC[C@@H](C)[C@@]2(Br)CCC[C@H](N)[C@@H]2N1  4.3
CC(C)[C@@H]1CC[C@@H](C)[C@]2(Br)CCC[C@H](N)[C@@H]2N1   3.5

C8H8O3 (±0.5 kcal/mol)

isomer                     ΔH relative to the lowest isomer listed (kcal/mol)
C#CCC(=O)C(=O)C[C@@H]1CO1  60.9
CC#CCC(=O)C(=O)CC=O        35.0
CC(=O)C(=O)Cc1ccco1        2.9
C#CC/C=C/C(=O)CC(=O)O      22.6
C#CCC(=O)/C=C/CC(=O)O      23.3
C#CCCC(=O)C(=O)CC=O        36.9
CC(=O)O/C=C\c1ccco1        0.0
COc1ccc(/C=[O+]\[O-])cc1   84.9

C6H11NO2 (±0.19 kcal/mol)

isomer                    ΔH relative to the lowest isomer listed (kcal/mol)
NC[C@@H](C=O)C[C@H]1CO1   0.0
NC[C@@H](C=O)C[C@@H]1CO1  1.3